Conformers, calculated (isolated molecules, atoms numbered as in the SMILES, hydrogens last, machine-learned potential, ±0.4 kJ/mol)

CC(=O)Nc1ccccc1S(=O)(=O)N[C@H]1CNCO[C@H]1C(C)C:

conformer,shape,energy above the lowest (kJ/mol)
1,C1-C2-N4-C5 176°; C2-N4-C5-C6 33°; C9-C10-S11-O12 139°; C10-S11-N14-C15 66°; S11-N14-C15-C16 102°; N14 on C15 axial; C21 on C20 equatorial; hydrogen bond N4-H···O12 1.99 Å,0.0
2,C1-C2-N4-C5 -179°; C2-N4-C5-C6 -49°; C9-C10-S11-O12 -132°; C10-S11-N14-C15 -76°; S11-N14-C15-C16 71°; N14 on C15 axial; C21 on C20 equatorial; hydrogen bond N4-H···O12 2.10 Å; hydrogen bond N17-H···O3 2.29 Å,1.7
3,C1-C2-N4-C5 178°; C2-N4-C5-C6 22°; C9-C10-S11-O12 14°; C10-S11-N14-C15 66°; S11-N14-C15-C16 102°; N14 on C15 axial; C21 on C20 equatorial; hydrogen bond N4-H···O13 1.92 Å,14.7
4,C1-C2-N4-C5 -178°; C2-N4-C5-C6 -19°; C9-C10-S11-O12 -9°; C10-S11-N14-C15 -77°; S11-N14-C15-C16 115°; N14 on C15 axial; C21 on C20 equatorial; hydrogen bond N4-H···O13 1.96 Å,22.2
5,C1-C2-N4-C5 -168°; C2-N4-C5-C6 -123°; C9-C10-S11-O12 -154°; C10-S11-N14-C15 -152°; S11-N14-C15-C16 122°; N14 on C15 axial; C21 on C20 equatorial; hydrogen bond N14-H···O3 1.94 Å,28.2

N#Cc1cc(O)[nH]n1:

conformer,shape,energy above the lowest (kJ/mol)
1,C4-C5-O6-H10 1°,0.0
2,C4-C5-O6-H10 -179°,12.3

c1ncc2c(n1)CNCC2:

conformer,shape,energy above the lowest (kJ/mol)
1,differs in other angles,0.0
2,differs in other angles,14.7

CO[C@H](C=O)[C@H](NO)c1nnc(C#N)[nH]1:

conformer,shape,energy above the lowest (kJ/mol)
1,C1-O2-C3-C4 -103°; O2-C3-C4-O5 -169°; O2-C3-C6-N7 54°; C3-C6-N7-O8 -180°; C6-N7-O8-H23 -120°; hydrogen bond N15-H···O8 2.09 Å,0.0
2,C1-O2-C3-C4 -74°; O2-C3-C4-O5 -5°; O2-C3-C6-N7 -174°; C3-C6-N7-O8 84°; C6-N7-O8-H23 -136°; hydrogen bond N15-H···O2 2.15 Å,3.8
3,C1-O2-C3-C4 -82°; O2-C3-C4-O5 10°; O2-C3-C6-N7 58°; C3-C6-N7-O8 -176°; C6-N7-O8-H23 -125°; hydrogen bond N15-H···O8 2.07 Å,5.5
4,C1-O2-C3-C4 -74°; O2-C3-C4-O5 5°; O2-C3-C6-N7 59°; C3-C6-N7-O8 69°; C6-N7-O8-H23 -123°; hydrogen bond N15-H···O2 2.23 Å,8.7

CC[C@H]1C[C@H](C#N)CO1:

conformer,shape,energy above the lowest (kJ/mol)
1,C1-C2-C3-C4 179°,0.0
2,C1-C2-C3-C4 67°,0.9
3,C1-C2-C3-C4 -57°,2.7
4,C1-C2-C3-C4 -58°,6.5

CC[C@H]1C[C@@H](C#N)CO1:

conformer,shape,energy above the lowest (kJ/mol)
1,C1-C2-C3-C4 -180°,0.0
2,C1-C2-C3-C4 64°,0.2
3,C1-C2-C3-C4 -178°,0.3
4,C1-C2-C3-C4 -60°,1.4
5,C1-C2-C3-C4 -62°,2.1